Computed geometry (isolated molecules, Å, at the energy minimum):

16
C4H7N3O2
H -1.383 1.845 -0.485
C -1.271 0.790 -0.754
O 0.984 0.417 -1.473
H 2.558 0.184 0.327
C 1.886 -0.221 1.080
O -1.581 0.602 -2.108
H -0.217 0.039 1.389
H -3.045 0.409 0.130
H -0.733 0.556 -2.572
N 0.545 0.186 0.746
H -2.170 -0.923 -0.193
C 2.036 -1.686 1.109
N 2.134 -2.836 1.153
H 2.164 0.177 2.053
C 0.201 0.429 -0.539
N -2.108 0.033 0.137

Structure: N#CCNC(=O)[C@H](N)O

25
C8H15FO
H -0.479 0.885 1.482
H -0.213 -1.176 1.427
H 1.883 2.717 -0.714
C -0.100 1.568 0.724
H 0.519 2.397 -1.790
C -0.847 -1.701 0.721
C -2.300 -1.486 1.096
H 0.169 -0.049 -2.173
C 0.831 0.873 -0.275
H 0.437 2.367 1.238
H 2.026 1.493 -1.980
H 1.739 -0.483 1.181
H -2.559 -0.428 1.073
H -1.055 -1.788 -2.453
C -0.586 -1.246 -0.679
H -0.953 2.008 0.208
H -2.964 -2.039 0.435
F -2.508 -1.943 2.391
H 2.574 1.059 0.996
H -0.623 -2.766 0.787
O -1.201 -2.107 -1.559
C 2.036 0.276 0.459
C 1.346 1.934 -1.250
H 2.723 -0.187 -0.250
C 0.105 -0.179 -1.095

Structure: CC(C)(C)/C=C(/O)CCF

25
C8H15FO
H 0.848 -0.367 -2.013
H -1.316 0.994 -1.773
H 0.688 2.990 0.678
H 1.623 3.081 -0.818
H 0.339 0.661 1.546
F -1.209 -3.693 0.567
H 0.505 -3.063 1.409
H -2.149 -1.602 1.745
H -0.398 2.460 -2.150
C -1.060 -1.582 1.655
H -0.662 -1.112 2.554
C -0.564 -3.011 1.609
C -0.722 1.799 -1.344
C 1.295 2.412 -0.021
H 2.179 2.055 0.509
O -1.103 -1.231 -0.750
C 0.496 1.245 -0.599
H -0.798 -3.545 2.527
C 1.386 0.472 -1.577
H -1.409 -2.136 -0.643
H 1.715 1.131 -2.382
C -0.658 -0.770 0.460
H 2.271 0.088 -1.068
H -1.357 2.372 -0.668
C 0.060 0.355 0.546

Structure: CC(C)(C)/C=C(\O)CCF